## Tautomers, calculated (gas phase, 298.15 K, from a machine-learned potential, ±0.4 kcal/mol)

tautomer A,tautomer B,ΔH (A to B) (kcal/mol),ΔG (A to B) (kcal/mol)
S=CC1CO1,SC=C1CO1,7.2,6.5
COCCC(=O)OO,COCC=C(O)OO,24.8,24.4
CC(=O)N(C)CC=O,C=C(O)N(C)CC=O,24.7,25.9
CC(=O)N(C)CC=O,C=C(O)N(C)C=CO,32.7,33.2
CC(=O)N(C)CC=O,CC(=O)N(C)C=CO,3.7,4.3
CC(=O)C1CCN(O)C1,CC(O)=C1CCN(O)C1,9.8,10.1
CC(=O)C1CCN(O)C1,C=C(O)C1CCN(O)C1,9.3,11.0